Geometry, calculated (isolated molecules, Å, at the energy minimum)

22
C6H11NO3S
H 2.0818 -1.0545 1.4515
H 0.1526 -0.5034 -2.1792
C 0.7702 0.6603 1.3933
C 0.8689 -2.2241 -0.3594
C -0.3298 0.9888 -0.6836
C 0.6384 0.0309 -1.3706
H 0.0380 -3.5688 -1.3202
C 1.7780 -0.2764 0.7576
H -0.5767 1.8132 -1.3516
O 0.1935 -2.6295 -1.4621
H -2.2222 1.8815 1.2851
H 1.4629 0.6225 -1.7752
H -0.0582 0.0838 1.8117
C -2.7696 1.4783 0.4377
H 1.2313 1.2568 2.1767
H -3.7254 1.0872 0.7763
N 1.1772 -0.9061 -0.4047
H 2.6559 0.2870 0.4336
O 0.2724 1.5965 0.4398
H -2.9425 2.2606 -0.2983
O 1.1713 -2.9850 0.5341
S -1.8679 0.1005 -0.2924
SMILES: CS[C@@H]1CN(C(=O)O)CCO1

27
C8H15NO3
H 3.5876 1.5424 -2.6430
C -1.6929 0.6589 1.3228
H -1.9527 -0.7689 -0.8544
C 2.2490 0.2444 -0.8071
H 2.2379 1.0512 -0.0669
N -0.0196 -0.4279 -0.1203
H 1.3194 -1.6576 -1.1091
O 0.5464 0.1895 1.9775
H -1.0837 -1.6834 2.7625
H -0.6374 -1.2419 -1.9184
H -1.5865 1.4667 2.0453
H 3.2782 -0.1238 -0.8998
C -2.6250 -0.3718 1.9087
C 2.5352 1.8115 -2.5115
C 1.3435 -0.8761 -0.3514
H -2.1342 1.0722 0.4166
H -1.0222 0.4655 -1.7559
C -2.1492 -1.5366 2.6474
C -0.9715 -0.4815 -1.2183
H -2.7857 -1.9818 3.4005
H 1.7310 -1.2873 0.5782
H 2.1222 2.1137 -3.4695
C -0.2934 0.1250 1.0844
O -2.6370 -1.6660 1.3016
O 1.7820 0.7122 -2.0553
H -3.6154 0.0020 2.1457
H 2.4740 2.6492 -1.8103
SMILES: COCCN(C)C(=O)C[C@@H]1CO1

27
C11H13NO2
H -1.5075 1.0122 -2.5933
C 0.0679 -0.6648 -0.9474
C -1.2019 -1.0560 -1.1074
C -0.0737 0.2238 1.4056
C 0.5459 0.7396 2.5314
C 1.9288 0.9447 2.5696
H 0.7422 -0.7713 -1.7930
C 0.6720 -0.1122 0.2689
N -2.3051 0.7132 -3.1233
H -0.0517 0.9954 3.3971
H -1.1466 0.0901 1.4081
H -1.9167 -1.0208 -0.2932
C 2.5861 1.4930 3.8037
C -2.7227 -0.5675 -3.0452
H 3.6221 1.7621 3.6091
H 2.6463 -0.1488 -0.5639
H 2.0648 2.3793 4.1636
C 2.0503 0.0996 0.3051
H -0.9037 -1.6587 -3.1190
O -2.3922 -2.7858 -2.2452
C -1.7364 -1.5584 -2.4109
H -2.9358 1.3988 -3.4959
H 3.7399 0.7724 1.4387
C 2.6687 0.6184 1.4379
O -3.7885 -0.9630 -3.4824
H -3.2281 -2.6926 -2.7272
H 2.5754 0.7572 4.6083
SMILES: Cc1ccc(/C=C/[C@@H](O)C(N)=O)cc1

21
C7H7F3O4
C -1.4278 0.6369 -1.4223
H -2.2525 0.6015 -3.3530
H -2.8047 1.9725 -2.2209
H -1.3620 1.0947 -0.4447
H 1.6310 0.7046 -0.9157
F -0.0676 -3.3782 0.6236
O -0.6415 -1.2300 0.5966
O 2.3256 1.9536 2.7462
F -1.8489 -2.8073 -0.4218
H 0.7028 -1.7261 -0.8889
F -1.7789 -2.6715 1.7255
C -1.0803 -2.5052 0.6189
C 1.0841 0.2263 -0.1125
C 1.2903 0.6085 1.1456
O 2.9342 2.2620 0.6081
C 2.2677 1.6852 1.4276
C 0.1449 -0.8598 -0.5363
H 2.9762 2.6589 2.8531
C -2.2061 1.0939 -2.3939
H 0.7685 0.1643 1.9790
O -0.6552 -0.4846 -1.6142
SMILES: C=CO[C@@H](/C=C/C(=O)O)OC(F)(F)F